# Isomers, calculated (isolated molecules, 298.15 K)

## C5H9BF2N2O3 (±1 kJ/mol)

isomer: relative enthalpy (kJ/mol)
O/N=C/N1C[C@@H](C(F)F)[C@@H]1B(O)O: 24
O/N=C/N1C[C@@H](C(F)F)[C@H]1B(O)O: 0
O/N=C\N1C[C@@H](C(F)F)[C@H]1B(O)O: 7
O/N=C\N1C[C@@H](C(F)F)[C@@H]1B(O)O: 0

## C13H24N2O5 (±4 kJ/mol)

CO[C@@]1(C(=O)O)C[C@@H](N[C@H]2C[C@@H](N)[C@H](O)[C@@H](C)C2)CO1: 0
CO[C@@H]1CC[C@@H](O[C@@H](/C(=N\O)N(C)C)[C@H]2CCOC2)O1: 279

## C9H7N3O2 (±3 kJ/mol)

O=C(Nc1conn1)c1ccccc1: 43
O=C(Oc1ccccc1)c1c[nH]nn1: 0
O=C(Cc1ccccc1)c1nnno1: 136
O=C(Nc1ccccc1)c1cnon1: 90

## C19H26N2OS (±1.4 kJ/mol)

O=C(N[C@@H]1CC[C@@H]2CCCC[C@H]2N1)[C@H]1CSCc2ccccc21: 0
O=C(N[C@@H]1CC[C@H]2CCCC[C@@H]2N1)[C@H]1CSCc2ccccc21: 5
O=C(N[C@@H]1CC[C@@H]2CCCC[C@H]2N1)[C@@H]1CSCc2ccccc21: 17
O=C(N[C@@H]1CC[C@@H]2CCCC[C@@H]2N1)[C@@H]1CSCc2ccccc21: 39